Computed bonds broken and formed (gas phase, 298.15 K, bond dissociation enthalpies in kcal/mol, from a machine-learned potential, ±0.5 kcal/mol):

CCOP(=O)(OC)OC + OO → COP(=O)(OC)OCCO + O: ΔH -64.1 kcal/mol
  broken: C-H in CCOP(=O)(OC)OC 103.3, O-O in OO 50.1
  formed: C-O in COP(=O)(OC)OCCO 98.9, H-O in O 118.6